## Electron affinities of radicals, computed (gas phase, 298.15 K, ±0.5 kcal/mol)

radical: anion | electron affinity (kcal/mol)
- [CH2]C(=O)NC1CCN=N1: [CH2-]C(=O)NC1CCN=N1 | 42.6
- CC(=O)[N]C1CCN=N1: CC(=O)[N-]C1CCN=N1 | 70.3
- COC(=O)[C]1CCN=N1: COC(=O)[C-]1CCN=N1 | 49.3
- [CH2]S(=O)(=O)C1CCN=N1: [CH2-]S(=O)(=O)C1CCN=N1 | 58.5
- CS(=O)(=O)[C]1CCN=N1: CS(=O)(=O)[C-]1CCN=N1 | 55.4